**Calculated geometry (isolated molecules, Å, at the energy minimum)**

26
C9H15NS
H -2.5131 2.8073 0.5401
H 1.3017 -0.9628 -1.9018
C -0.5087 1.0957 -1.3670
C -0.7813 1.4326 0.8373
C 0.5476 -1.5445 0.6840
H -0.6629 1.3943 1.9070
H -0.2198 0.7951 -2.3576
H -2.1098 2.3686 -1.8931
H 1.3752 -2.2300 0.8794
H 1.5309 0.5312 2.1346
H 2.3454 0.4211 -1.5305
C -2.1704 -1.7166 0.0393
H 2.7441 -1.1867 -0.9129
H 0.0403 -1.3650 1.6340
N -1.5692 1.9412 -1.1664
C 1.1204 -0.2233 0.1315
H -2.2440 -0.6931 -0.3166
S -0.5848 -2.4626 -0.3851
H 2.8693 -0.3592 1.4059
H 2.4951 1.2830 0.8628
H -2.3238 -1.7460 1.1166
C -1.7399 2.1564 0.1732
H -2.9316 -2.3278 -0.4410
C 2.0597 0.3428 1.2004
C 0.0063 0.7512 -0.1393
C 1.9235 -0.5028 -1.1349

Structure: CSCC(C)(C)c1cc[nH]c1

17
C6H8O2S
H -2.0124 -2.8292 2.0542
O 0.6603 1.6600 -1.7874
C -0.9060 -0.8579 0.3176
C -0.9421 -2.9719 1.9337
C -0.8298 0.4043 -0.4919
H 1.9999 3.1402 -1.2196
S -0.4316 -2.4909 0.2729
H -1.8956 0.6851 1.6999
H -1.4617 0.5246 -1.3651
C 1.9088 2.3398 -1.9490
C -1.4291 0.1888 0.8731
H -0.7005 -4.0258 2.0436
H 1.8967 2.7383 -2.9569
H -0.3954 -2.3916 2.6716
H 2.7356 1.6465 -1.8193
C 0.4921 1.0935 -0.5800
O 1.3108 1.1461 0.3024

Structure: COC(=O)[C@@H]1C=C1SC